Conformers of Cc1cc(CN[C@@H]2CCC[C@@](O)(Cl)O2)cc(F)c1C(F)F, computed (gas phase, atoms numbered as in the SMILES, hydrogens last, ±0.004 eV):

conformer: shape | relative energy (eV)
1: C3-C4-C5-N6 64°; C4-C5-N6-C7 60°; C5-N6-C7-C8 57°; C10-C11-O12-H36 -170°; C16-C18-C19-F20 -127°; N6 on C7 equatorial; O12 on C11 equatorial; Cl13 on C11 axial | 0.000
2: C3-C4-C5-N6 -53°; C4-C5-N6-C7 -77°; C5-N6-C7-C8 -160°; C10-C11-O12-H36 -170°; C16-C18-C19-F20 -115°; N6 on C7 equatorial; O12 on C11 equatorial; Cl13 on C11 axial | 0.034
3: C3-C4-C5-N6 145°; C4-C5-N6-C7 178°; C5-N6-C7-C8 -176°; C10-C11-O12-H36 176°; C16-C18-C19-F20 117°; N6 on C7 axial; O12 on C11 axial; Cl13 on C11 equatorial | 0.072
4: C3-C4-C5-N6 -146°; C4-C5-N6-C7 -172°; C5-N6-C7-C8 -77°; C10-C11-O12-H36 -173°; C16-C18-C19-F20 -120°; N6 on C7 equatorial; O12 on C11 equatorial; Cl13 on C11 axial | 0.080
5: C3-C4-C5-N6 87°; C4-C5-N6-C7 -179°; C5-N6-C7-C8 -178°; C10-C11-O12-H36 176°; C16-C18-C19-F20 116°; N6 on C7 axial; O12 on C11 axial; Cl13 on C11 equatorial | 0.106